A distorted molecule, calculated positions (Å), displacements from the relaxed shape (Å), forces (eV/Å, ±0.009) and work on the way back, half of force times distance (eV). Atoms in the order of the SMILES, hydrogens last

## COC(=O)[C@@H](N)COC(F)(F)F

atom x y z dx dy dz Fx Fy Fz work
C1 -1.874 2.300 0.756 -0.008 0.003 -0.011 -1.580 1.080 -1.868 -0.018
O2 -1.220 1.138 1.045 0.060 0.124 0.016 0.709 -5.729 -2.217 0.352
C3 -1.137 0.177 -0.058 0.028 -0.052 -0.015 -2.769 6.006 -4.020 0.165
O4 -1.486 0.590 -1.338 0.068 0.070 -0.192 1.988 -2.959 7.782 0.783
C5 -0.484 -1.097 0.357 0.001 -0.003 0.085 -3.894 -1.514 -4.149 0.176
N6 -1.341 -2.359 -0.270 -0.153 -0.126 0.024 6.583 3.407 -1.175 0.732
C7 0.794 -0.973 -0.285 -0.111 0.113 0.051 3.008 -9.405 -4.408 0.811
O8 1.524 -0.097 0.269 -0.058 -0.170 0.094 7.069 7.482 1.629 0.764
C9 2.911 0.072 -0.286 0.071 -0.160 -0.032 -2.005 5.714 1.425 0.551
F10 3.659 -0.859 0.096 0.026 -0.073 -0.005 0.919 -1.612 -0.033 -0.071
F11 2.989 0.367 -1.592 0.070 0.037 -0.007 -0.680 -1.405 1.299 0.054
F12 3.494 1.342 0.298 0.171 0.002 0.022 -2.136 -3.543 -0.935 0.196
H13 -1.798 2.806 1.708 0.077 -0.005 -0.012 -0.866 0.507 0.061 0.035
H14 -3.021 2.056 0.325 -0.147 -0.120 -0.056 3.212 1.156 1.118 0.337
H15 -1.165 2.816 0.062 0.100 -0.021 0.021 -1.490 0.195 -0.057 0.077
H16 -0.358 -1.135 1.350 0.047 0.073 -0.001 0.022 -0.356 3.600 0.014
H17 -1.442 -1.939 -1.194 0.054 0.059 0.037 -1.179 -0.706 0.257 0.048
H18 -2.093 -2.498 0.277 -0.077 -0.059 0.031 -3.505 -0.098 1.701 -0.164
H19 1.513 -2.010 -0.094 0.079 -0.018 -0.044 -2.588 1.367 -0.569 0.102
H20 0.815 -0.959 -1.398 -0.019 0.060 0.024 -0.818 0.412 0.558 -0.027

Sum of the work: 4.918 eV. Energy above the relaxed shape: 5.430 eV